**Computed reaction enthalpies from bond strengths (gas phase, 298.15 K, bond dissociation enthalpies in kcal/mol, from a machine-learned potential, ±0.6 kcal/mol)**

N#Cc1cc(C2CC2)cc([N+](=O)[O-])c1 + ClCl -> N#Cc1cc(C2CC2)c(Cl)c([N+](=O)[O-])c1 + Cl; broken C-H in N#Cc1cc(C2CC2)cc([N+](=O)[O-])c1 115.3, Cl-Cl in ClCl 57.8; formed C-Cl in N#Cc1cc(C2CC2)c(Cl)c([N+](=O)[O-])c1 91.0, H-Cl in Cl 103.0; ΔH 173.1 - 194.0 = -20.9 kcal/mol